# Calculated bonds broken and formed (gas phase, 298.15 K, bond dissociation enthalpies in kcal/mol, from a machine-learned potential, ±0.6 kcal/mol)

O=CC=CC1CC1 + bromine (BrBr) → hydrogen bromide (Br) + O=CC=C(Br)C1CC1: ΔH -9.9 kcal/mol
  broken: H-C in O=CC=CC1CC1 107.5, Br-Br in bromine (BrBr) 46.0
  formed: H-Br in hydrogen bromide (Br) 87.2, C-Br in O=CC=C(Br)C1CC1 76.2

C=CCC1C(=O)NC(=O)C1Oc1ccccc1 + chlorine (ClCl) → O=C1NC(=O)C(Oc2ccccc2)C1Cl + C=CCCl: ΔH -14.1 kcal/mol
  broken: C-C in C=CCC1C(=O)NC(=O)C1Oc1ccccc1 73.5, Cl-Cl in chlorine (ClCl) 57.8
  formed: C-Cl in O=C1NC(=O)C(Oc2ccccc2)C1Cl 76.0, C-Cl in C=CCCl 69.4